# Proton affinities, calculated (isolated molecules, 298.15 K, machine-learned potential, ±2 kJ/mol)

## Oc1cc(Cc2ccccc2)oc1C(F)(F)F

ion formed: atom, proton affinity (kJ/mol)
[OH2+]c1cc(Cc2ccccc2)oc1C(F)(F)F: O, 716

## Oc1oc(-c2ccccc2)cc1C(F)(F)F

[OH2+]c1oc(-c2ccccc2)cc1C(F)(F)F: O, 683

## Oc1oc(C2CC2)cc1Br

[OH2+]c1oc(C2CC2)cc1Br: O, 706

## Oc1oc(S)cc1C1CC1

Oc1oc([SH2+])cc1C1CC1: S, 792
[OH2+]c1oc(S)cc1C1CC1: O, 714

## C#CCc1cc(-c2ccccc2)no1

C#CCc1cc(-c2ccccc2)[nH+]o1: N, 899